# Calculated isomers (isolated molecules, 298.15 K)

## C5H11OP (±0.7 kJ/mol)

isomer: relative enthalpy (kJ/mol)
CO/C=C/P(C)C: 0
CO/C=C\P(C)C: 15

## C6H12FNO (±0.8 kJ/mol)

CC/C(=N\CCF)OC: 0
CC/C(=N/CCF)OC: 16

## C6H6N2O (±0.8 kJ/mol)

O/N=C/c1ccncc1: 0
O/N=C\c1ccncc1: 10

## C9H14O2S (±0.9 kJ/mol)

C=C[C@@H](CC(=O)O)C[C@H](S)C=C: 0
C=C[C@@H](CC(=O)O)C[C@@H](S)C=C: 1

## C13H13ClN2O (±3 kJ/mol)

CC(=O)c1cc(C)cnc1Cc1cc[nH]c1Cl: 0
O=C[C@@H](NCc1c[nH]c(Cl)c1)c1ccccc1: 61

## C13H15ClO2 (±1.1 kJ/mol)

O=C(O)[C@H]1CC[C@H](c2ccc(Cl)cc2)CC1: 0
O=C(O)[C@H]1CC[C@@H](c2ccc(Cl)cc2)CC1: 1

## C8H17N3OSSi (±3 kJ/mol)

CSCCOc1n[nH]c([Si](C)(C)C)n1: 0
CCOCSc1n[nH]c([Si](C)(C)C)n1: 16

## C17H23NO2 (±1.3 kJ/mol)

O=C(Oc1ccccc1)[C@@H]1CCC[C@@H]2NCC[C@H]2CC1: 0
O=C(Oc1ccccc1)[C@@H]1CCC[C@H]2NCC[C@H]2CC1: 2
O=C(Oc1ccccc1)[C@@H]1CCC[C@H]2NCC[C@@H]2CC1: 5
O=C(Oc1ccccc1)[C@@H]1CCC[C@@H]2NCC[C@@H]2CC1: 9